Tautomeric equilibria, computed (gas phase, 298.15 K, machine-learned potential, ±0.6 kcal/mol):

tautomer A,tautomer B,ΔH (A to B) (kcal/mol),ΔG (A to B) (kcal/mol),B at equilibrium (%)
CC(O)=NCOc1cccc(CO)c1,CC(=O)NCOc1cccc(CO)c1,-13.5,-13.2,>99
C=C(O)NCOc1cccc(CO)c1,CC(=O)NCOc1cccc(CO)c1,-26.0,-25.3,>99